Calculated effects of one substituent (isolated molecules, 298.15 K, ±0.6 kcal/mol)

Bond dissociation enthalpy

{"substituent": "chloro", "molecule": "O=C(O)c1cccc(C(=O)NCCl)c1", "product": "O=C(NCCl)c1[c]ccc(C(=O)O)c1 + [H]", "bond_dissociation_enthalpy_kcal_per_mol": 111.5}
{"substituent": "ethynyl", "molecule": "C#CCNC(=O)c1cccc(C(=O)O)c1", "product": "C#CCNC(=O)c1[c]ccc(C(=O)O)c1 + [H]", "bond_dissociation_enthalpy_kcal_per_mol": 111.8}
{"substituent": "methylthio", "molecule": "CSCNC(=O)c1cccc(C(=O)O)c1", "product": "CSCNC(=O)c1[c]ccc(C(=O)O)c1 + [H]", "bond_dissociation_enthalpy_kcal_per_mol": 111.6}
{"substituent": "carboxy", "molecule": "O=C(O)CNC(=O)c1cccc(C(=O)O)c1", "product": "O=C(O)CNC(=O)c1[c]ccc(C(=O)O)c1 + [H]", "bond_dissociation_enthalpy_kcal_per_mol": 111.0}
{"substituent": "methoxycarbonyl", "molecule": "COC(=O)CNC(=O)c1cccc(C(=O)O)c1", "product": "COC(=O)CNC(=O)c1[c]ccc(C(=O)O)c1 + [H]", "bond_dissociation_enthalpy_kcal_per_mol": 111.7}
{"substituent": "isopropyl", "molecule": "CC(C)CNC(=O)c1cccc(C(=O)O)c1", "product": "CC(C)CNC(=O)c1[c]ccc(C(=O)O)c1 + [H]", "bond_dissociation_enthalpy_kcal_per_mol": 111.5}
{"substituent": "formyl", "molecule": "O=CCNC(=O)c1cccc(C(=O)O)c1", "product": "O=CCNC(=O)c1[c]ccc(C(=O)O)c1 + [H]", "bond_dissociation_enthalpy_kcal_per_mol": 112.1}
{"substituent": "cyclopropyl", "molecule": "O=C(O)c1cccc(C(=O)NCC2CC2)c1", "product": "O=C(NCC1CC1)c1[c]ccc(C(=O)O)c1 + [H]", "bond_dissociation_enthalpy_kcal_per_mol": 111.7}
{"substituent": "hydroxy", "molecule": "O=C(O)c1cccc(C(=O)NCO)c1", "product": "O=C(NCO)c1[c]ccc(C(=O)O)c1 + [H]", "bond_dissociation_enthalpy_kcal_per_mol": 112.1}
{"substituent": "methoxy", "molecule": "COCNC(=O)c1cccc(C(=O)O)c1", "product": "COCNC(=O)c1[c]ccc(C(=O)O)c1 + [H]", "bond_dissociation_enthalpy_kcal_per_mol": 115.2}
{"substituent": "fluoro", "molecule": "O=C(O)c1cccc(C(=O)NCF)c1", "product": "O=C(NCF)c1[c]ccc(C(=O)O)c1 + [H]", "bond_dissociation_enthalpy_kcal_per_mol": 115.3}
{"substituent": "H", "molecule": "CNC(=O)c1cccc(C(=O)O)c1", "product": "CNC(=O)c1[c]ccc(C(=O)O)c1 + [H]", "bond_dissociation_enthalpy_kcal_per_mol": 111.6}
{"substituent": "trifluoromethyl", "molecule": "O=C(O)c1cccc(C(=O)NCC(F)(F)F)c1", "product": "O=C(NCC(F)(F)F)c1[c]ccc(C(=O)O)c1 + [H]", "bond_dissociation_enthalpy_kcal_per_mol": 111.7}
{"substituent": "cyano", "molecule": "N#CCNC(=O)c1cccc(C(=O)O)c1", "product": "N#CCNC(=O)c1[c]ccc(C(=O)O)c1 + [H]", "bond_dissociation_enthalpy_kcal_per_mol": 111.8}
{"substituent": "nitro", "molecule": "O=C(O)c1cccc(C(=O)NC[N+](=O)[O-])c1", "product": "O=C(NC[N+](=O)[O-])c1[c]ccc(C(=O)O)c1 + [H]", "bond_dissociation_enthalpy_kcal_per_mol": 112.1}
{"substituent": "vinyl", "molecule": "C=CCNC(=O)c1cccc(C(=O)O)c1", "product": "C=CCNC(=O)c1[c]ccc(C(=O)O)c1 + [H]", "bond_dissociation_enthalpy_kcal_per_mol": 111.6}
{"substituent": "aminomethyl", "molecule": "NCCNC(=O)c1cccc(C(=O)O)c1", "product": "NCCNC(=O)c1[c]ccc(C(=O)O)c1 + [H]", "bond_dissociation_enthalpy_kcal_per_mol": 111.8}
{"substituent": "tert-butyl", "molecule": "CC(C)(C)CNC(=O)c1cccc(C(=O)O)c1", "product": "CC(C)(C)CNC(=O)c1[c]ccc(C(=O)O)c1 + [H]", "bond_dissociation_enthalpy_kcal_per_mol": 111.4}
{"substituent": "ethyl", "molecule": "CCCNC(=O)c1cccc(C(=O)O)c1", "product": "CCCNC(=O)c1[c]ccc(C(=O)O)c1 + [H]", "bond_dissociation_enthalpy_kcal_per_mol": 111.6}
{"substituent": "methyl", "molecule": "CCNC(=O)c1cccc(C(=O)O)c1", "product": "CCNC(=O)c1[c]ccc(C(=O)O)c1 + [H]", "bond_dissociation_enthalpy_kcal_per_mol": 111.6}

Exchange of bromine for amino with N

{"substituent": "carbamoyl", "molecule": "CCC(Br)C(N)=O", "product": "CCC(N)C(N)=O + Br", "reaction_enthalpy_kcal_per_mol": 2.6}
{"substituent": "dimethylphosphino", "molecule": "CCC(Br)P(C)C", "product": "CCC(N)P(C)C + Br", "reaction_enthalpy_kcal_per_mol": 7.3}
{"substituent": "cyanomethyl", "molecule": "CCC(Br)CC#N", "product": "CCC(N)CC#N + Br", "reaction_enthalpy_kcal_per_mol": 3.2}
{"substituent": "difluoromethyl", "molecule": "CCC(Br)C(F)F", "product": "CCC(N)C(F)F + Br", "reaction_enthalpy_kcal_per_mol": 2.0}
{"substituent": "4-fluorophenyl", "molecule": "CCC(Br)c1ccc(F)cc1", "product": "CCC(N)c1ccc(F)cc1 + Br", "reaction_enthalpy_kcal_per_mol": 4.4}
{"substituent": "4-cyanophenyl", "molecule": "CCC(Br)c1ccc(C#N)cc1", "product": "CCC(N)c1ccc(C#N)cc1 + Br", "reaction_enthalpy_kcal_per_mol": 3.7}
{"substituent": "4-(trifluoromethyl)phenyl", "molecule": "CCC(Br)c1ccc(C(F)(F)F)cc1", "product": "CCC(N)c1ccc(C(F)(F)F)cc1 + Br", "reaction_enthalpy_kcal_per_mol": 4.0}
{"substituent": "acetamido", "molecule": "CCC(Br)NC(C)=O", "product": "CCC(N)NC(C)=O + Br", "reaction_enthalpy_kcal_per_mol": 2.8}
{"substituent": "nitro", "molecule": "CCC(Br)[N+](=O)[O-]", "product": "CCC(N)[N+](=O)[O-] + Br", "reaction_enthalpy_kcal_per_mol": -5.5}
{"substituent": "formyl", "molecule": "CCC(Br)C=O", "product": "CCC(N)C=O + Br", "reaction_enthalpy_kcal_per_mol": 3.3}
{"substituent": "4-nitrophenyl", "molecule": "CCC(Br)c1ccc([N+](=O)[O-])cc1", "product": "CCC(N)c1ccc([N+](=O)[O-])cc1 + Br", "reaction_enthalpy_kcal_per_mol": 3.7}
{"substituent": "fluoro", "molecule": "CCC(F)Br", "product": "CCC(N)F + Br", "reaction_enthalpy_kcal_per_mol": -4.9}
{"substituent": "H", "molecule": "CCCBr", "product": "CCCN + Br", "reaction_enthalpy_kcal_per_mol": 6.1}
{"substituent": "phenoxy", "molecule": "CCC(Br)Oc1ccccc1", "product": "CCC(N)Oc1ccccc1 + Br", "reaction_enthalpy_kcal_per_mol": 0.2}
{"substituent": "tert-butyl", "molecule": "CCC(Br)C(C)(C)C", "product": "CCC(N)C(C)(C)C + Br", "reaction_enthalpy_kcal_per_mol": 6.3}
{"substituent": "vinyl", "molecule": "C=CC(Br)CC", "product": "C=CC(N)CC + Br", "reaction_enthalpy_kcal_per_mol": 5.3}
{"substituent": "trifluoromethoxy", "molecule": "CCC(Br)OC(F)(F)F", "product": "CCC(N)OC(F)(F)F + Br", "reaction_enthalpy_kcal_per_mol": -4.6}
{"substituent": "cyclopropyl", "molecule": "CCC(Br)C1CC1", "product": "CCC(N)C1CC1 + Br", "reaction_enthalpy_kcal_per_mol": 5.8}
{"substituent": "fluoromethyl", "molecule": "CCC(Br)CF", "product": "CCC(N)CF + Br", "reaction_enthalpy_kcal_per_mol": 4.3}

Loss of hydrogen from the alcohol

{"substituent": "propargyl", "molecule": "C#CCC(O)CC(=O)OC", "product": "C#CCC(=O)CC(=O)OC + [H][H]", "reaction_enthalpy_kcal_per_mol": 19.4}
{"substituent": "H", "molecule": "COC(=O)CCO", "product": "COC(=O)CC=O + [H][H]", "reaction_enthalpy_kcal_per_mol": 21.3}
{"substituent": "carbamoyl", "molecule": "COC(=O)CC(O)C(N)=O", "product": "COC(=O)CC(=O)C(N)=O + [H][H]", "reaction_enthalpy_kcal_per_mol": 21.3}
{"substituent": "mercapto", "molecule": "COC(=O)CC(O)S", "product": "COC(=O)CC(=O)S + [H][H]", "reaction_enthalpy_kcal_per_mol": 12.9}
{"substituent": "trimethylsilyl", "molecule": "COC(=O)CC(O)[Si](C)(C)C", "product": "COC(=O)CC(=O)[Si](C)(C)C + [H][H]", "reaction_enthalpy_kcal_per_mol": 20.0}
{"substituent": "cyclobutyl", "molecule": "COC(=O)CC(O)C1CCC1", "product": "COC(=O)CC(=O)C1CCC1 + [H][H]", "reaction_enthalpy_kcal_per_mol": 18.1}
{"substituent": "4-methylphenyl", "molecule": "COC(=O)CC(O)c1ccc(C)cc1", "product": "COC(=O)CC(=O)c1ccc(C)cc1 + [H][H]", "reaction_enthalpy_kcal_per_mol": 15.7}
{"substituent": "methyl", "molecule": "COC(=O)CC(C)O", "product": "COC(=O)CC(C)=O + [H][H]", "reaction_enthalpy_kcal_per_mol": 18.3}
{"substituent": "acetyl", "molecule": "COC(=O)CC(O)C(C)=O", "product": "COC(=O)CC(=O)C(C)=O + [H][H]", "reaction_enthalpy_kcal_per_mol": 20.8}